**Conformers, computed (gas phase, atoms numbered as in the SMILES, hydrogens last, ±0.4 kJ/mol)**

CC(=O)NCCCOS(C)(=O)=O:

conformer: shape | relative energy (kJ/mol)
- 1: C1-C2-N4-C5 180°; C2-N4-C5-C6 -78°; N4-C5-C6-C7 -57°; C5-C6-C7-O8 -62°; C6-C7-O8-S9 126°; hydrogen bond N4-H···O11 2.18 Å | 0.00
- 2: C1-C2-N4-C5 178°; C2-N4-C5-C6 -76°; N4-C5-C6-C7 -56°; C5-C6-C7-O8 -62°; C6-C7-O8-S9 125°; hydrogen bond N4-H···O11 2.18 Å | 0.10
- 3: C1-C2-N4-C5 174°; C2-N4-C5-C6 -75°; N4-C5-C6-C7 -66°; C5-C6-C7-O8 76°; C6-C7-O8-S9 -132°; hydrogen bond N4-H···O12 2.09 Å | 7.23
- 4: C1-C2-N4-C5 179°; C2-N4-C5-C6 104°; N4-C5-C6-C7 -66°; C5-C6-C7-O8 -68°; C6-C7-O8-S9 170° | 7.41
- 5: C1-C2-N4-C5 -179°; C2-N4-C5-C6 -74°; N4-C5-C6-C7 -53°; C5-C6-C7-O8 -51°; C6-C7-O8-S9 -69° | 12.13

CC(=O)NCCCP(=O)(O)O:

- 1: C1-C2-N4-C5 171°; C2-N4-C5-C6 -106°; N4-C5-C6-C7 90°; C5-C6-C7-P8 -63°; C6-C7-P8-O9 -28°; hydrogen bond O10-H···O3 1.69 Å | 0.00
- 2: C1-C2-N4-C5 -180°; C2-N4-C5-C6 -58°; N4-C5-C6-C7 -52°; C5-C6-C7-P8 81°; C6-C7-P8-O9 -88°; hydrogen bond O10-H···O3 1.81 Å | 2.59
- 3: C1-C2-N4-C5 35°; C2-N4-C5-C6 68°; N4-C5-C6-C7 68°; C5-C6-C7-P8 -56°; C6-C7-P8-O9 77°; hydrogen bond N4-H···O9 1.95 Å; hydrogen bond O11-H···O3 1.79 Å | 6.56
- 4: C1-C2-N4-C5 -170°; C2-N4-C5-C6 171°; N4-C5-C6-C7 72°; C5-C6-C7-P8 -63°; C6-C7-P8-O9 -38°; hydrogen bond N4-H···O9 2.15 Å | 15.33
- 5: C1-C2-N4-C5 173°; C2-N4-C5-C6 -74°; N4-C5-C6-C7 -73°; C5-C6-C7-P8 62°; C6-C7-P8-O9 -74°; hydrogen bond N4-H···O9 2.07 Å | 17.99

CC(=O)NCCCS(C)(=O)=O:

- 1: C1-C2-N4-C5 178°; C2-N4-C5-C6 -74°; N4-C5-C6-C7 -48°; C5-C6-C7-S8 -56°; C6-C7-S8-C9 -167° | 0.00
- 2: C1-C2-N4-C5 175°; C2-N4-C5-C6 -73°; N4-C5-C6-C7 -47°; C5-C6-C7-S8 -55°; C6-C7-S8-C9 -54° | 3.12
- 3: C1-C2-N4-C5 178°; C2-N4-C5-C6 -78°; N4-C5-C6-C7 -82°; C5-C6-C7-S8 64°; C6-C7-S8-C9 53°; hydrogen bond N4-H···O10 2.10 Å | 4.83
- 4: C1-C2-N4-C5 176°; C2-N4-C5-C6 95°; N4-C5-C6-C7 -64°; C5-C6-C7-S8 180°; C6-C7-S8-C9 179° | 6.31
- 5: C1-C2-N4-C5 178°; C2-N4-C5-C6 75°; N4-C5-C6-C7 -180°; C5-C6-C7-S8 -82°; C6-C7-S8-C9 -73° | 12.22

CC(=O)NCCCc1cccs1:

- 1: C1-C2-N4-C5 172°; C2-N4-C5-C6 -79°; N4-C5-C6-C7 -76°; C5-C6-C7-C8 59°; C6-C7-C8-C9 -108° | 0.00
- 2: C1-C2-N4-C5 180°; C2-N4-C5-C6 -108°; N4-C5-C6-C7 70°; C5-C6-C7-C8 74°; C6-C7-C8-C9 -94° | 1.26
- 3: C1-C2-N4-C5 -175°; C2-N4-C5-C6 103°; N4-C5-C6-C7 -62°; C5-C6-C7-C8 75°; C6-C7-C8-C9 -133° | 1.28
- 4: C1-C2-N4-C5 -180°; C2-N4-C5-C6 -77°; N4-C5-C6-C7 -56°; C5-C6-C7-C8 -56°; C6-C7-C8-C9 -72° | 1.72
- 5: C1-C2-N4-C5 -180°; C2-N4-C5-C6 -77°; N4-C5-C6-C7 -56°; C5-C6-C7-C8 -56°; C6-C7-C8-C9 -72° | 2.95

CC(=O)OCCCC(C)(C)C:

- 1: C1-C2-O4-C5 -179°; C2-O4-C5-C6 83°; O4-C5-C6-C7 178°; C5-C6-C7-C8 -179°; C6-C7-C8-C9 -61° | 0.00
- 2: C1-C2-O4-C5 180°; C2-O4-C5-C6 -178°; O4-C5-C6-C7 64°; C5-C6-C7-C8 178°; C6-C7-C8-C9 180° | 0.03
- 3: C1-C2-O4-C5 179°; C2-O4-C5-C6 -83°; O4-C5-C6-C7 -60°; C5-C6-C7-C8 -179°; C6-C7-C8-C9 61° | 0.37
- 4: C1-C2-O4-C5 -179°; C2-O4-C5-C6 -82°; O4-C5-C6-C7 -180°; C5-C6-C7-C8 -97°; C6-C7-C8-C9 175° | 4.75
- 5: C1-C2-O4-C5 178°; C2-O4-C5-C6 -84°; O4-C5-C6-C7 -179°; C5-C6-C7-C8 97°; C6-C7-C8-C9 67° | 7.91

CC(=O)OCCCC(N)=O:

- 1: C1-C2-O4-C5 178°; C2-O4-C5-C6 101°; O4-C5-C6-C7 -75°; C5-C6-C7-C8 -74°; C6-C7-C8-N9 106°; hydrogen bond N9-H···O3 2.03 Å | 0.00
- 2: C1-C2-O4-C5 -179°; C2-O4-C5-C6 -78°; O4-C5-C6-C7 169°; C5-C6-C7-C8 -70°; C6-C7-C8-N9 -13°; hydrogen bond N9-H···O3 2.07 Å | 4.30
- 3: C1-C2-O4-C5 -179°; C2-O4-C5-C6 -82°; O4-C5-C6-C7 -59°; C5-C6-C7-C8 -69°; C6-C7-C8-N9 165° | 8.89
- 4: C1-C2-O4-C5 -180°; C2-O4-C5-C6 -177°; O4-C5-C6-C7 -63°; C5-C6-C7-C8 -68°; C6-C7-C8-N9 159° | 9.61
- 5: C1-C2-O4-C5 179°; C2-O4-C5-C6 -81°; O4-C5-C6-C7 -51°; C5-C6-C7-C8 -58°; C6-C7-C8-N9 100° | 10.18